Computed conformers (gas phase, atoms numbered as in the SMILES, hydrogens last, machine-learned potential, ±0.1 kcal/mol)

O=[N+]([O-])c1ccc([C@H]2CC[C@H]2[C@H]2CO2)cc1:

conformer,shape,ΔE (kcal/mol)
1,O1-N2-C4-C5 1°; C6-C7-C8-C9 -36°; C10-C11-C12-C13 -43°,0.00
2,O1-N2-C4-C5 1°; C6-C7-C8-C9 17°; C10-C11-C12-C13 -153°,1.27
3,O1-N2-C4-C5 -179°; C6-C7-C8-C9 -37°; C10-C11-C12-C13 -41°,1.50
4,O1-N2-C4-C5 180°; C6-C7-C8-C9 -18°; C10-C11-C12-C13 -159°,2.00

O=[N+]([O-])c1ccc([C@H]2CC[C@@H]2[C@H]2CO2)cc1:

conformer,shape,ΔE (kcal/mol)
1,O1-N2-C4-C5 180°; C6-C7-C8-C9 -54°; C10-C11-C12-C13 -134°,0.00
2,O1-N2-C4-C5 -179°; C6-C7-C8-C9 38°; C10-C11-C12-C13 103°,0.12
3,O1-N2-C4-C5 179°; C6-C7-C8-C9 -50°; C10-C11-C12-C13 104°,1.50
4,O1-N2-C4-C5 -1°; C6-C7-C8-C9 -53°; C10-C11-C12-C13 -25°,2.14

C[S@](=O)C(=O)CC(=O)c1ccc([N+](=O)[O-])cc1:

conformer,shape,ΔE (kcal/mol)
1,C1-S2-C4-O5 -63°; S2-C4-C6-C7 -65°; C4-C6-C7-O8 -39°; C6-C7-C9-C10 -34°; C11-C12-N13-O14 -1°,0.00
2,C1-S2-C4-O5 -61°; S2-C4-C6-C7 -66°; C4-C6-C7-O8 -32°; C6-C7-C9-C10 11°; C11-C12-N13-O14 -179°,0.16
3,C1-S2-C4-O5 -48°; S2-C4-C6-C7 -134°; C4-C6-C7-O8 -113°; C6-C7-C9-C10 12°; C11-C12-N13-O14 179°,1.06
4,C1-S2-C4-O5 -59°; S2-C4-C6-C7 62°; C4-C6-C7-O8 20°; C6-C7-C9-C10 170°; C11-C12-N13-O14 -1°,1.36

Cc1cc(S(N)(=O)=O)ccc1N(C)C:

conformer,shape,ΔE (kcal/mol)
1,C3-C4-S5-N6 -87°; C4-S5-N6-H19 118°; C10-C11-N12-C13 16°,0.00
2,C3-C4-S5-N6 -79°; C4-S5-N6-H19 -107°; C10-C11-N12-C13 113°,0.05

C=C[C@H](O/C=C/c1ccc(Cl)cc1)[S@](C)=O:

conformer,shape,ΔE (kcal/mol)
1,C1-C2-C3-O4 -2°; C2-C3-O4-C5 89°; C3-O4-C5-C6 -12°; C5-C6-C7-C8 154°; C2-C3-S14-C15 62°,0.00
2,C1-C2-C3-O4 -4°; C2-C3-O4-C5 163°; C3-O4-C5-C6 172°; C5-C6-C7-C8 -162°; C2-C3-S14-C15 59°,0.14
3,C1-C2-C3-O4 -3°; C2-C3-O4-C5 158°; C3-O4-C5-C6 5°; C5-C6-C7-C8 -22°; C2-C3-S14-C15 57°,0.29
4,C1-C2-C3-O4 -133°; C2-C3-O4-C5 161°; C3-O4-C5-C6 -180°; C5-C6-C7-C8 -156°; C2-C3-S14-C15 -69°,0.94
5,C1-C2-C3-O4 -119°; C2-C3-O4-C5 -58°; C3-O4-C5-C6 175°; C5-C6-C7-C8 -15°; C2-C3-S14-C15 171°,1.35

C=C[C@H](O/C=C/c1ccc(Cl)cc1)[S@@](C)=O:

conformer,shape,ΔE (kcal/mol)
1,C1-C2-C3-O4 3°; C2-C3-O4-C5 166°; C3-O4-C5-C6 176°; C5-C6-C7-C8 26°; C2-C3-S14-C15 77°,0.00
2,C1-C2-C3-O4 -159°; C2-C3-O4-C5 165°; C3-O4-C5-C6 -179°; C5-C6-C7-C8 25°; C2-C3-S14-C15 68°,0.71
3,C1-C2-C3-O4 -158°; C2-C3-O4-C5 79°; C3-O4-C5-C6 -4°; C5-C6-C7-C8 155°; C2-C3-S14-C15 -176°,2.02
4,C1-C2-C3-O4 -10°; C2-C3-O4-C5 -65°; C3-O4-C5-C6 -175°; C5-C6-C7-C8 164°; C2-C3-S14-C15 -172°,2.42
5,C1-C2-C3-O4 0°; C2-C3-O4-C5 85°; C3-O4-C5-C6 -166°; C5-C6-C7-C8 -157°; C2-C3-S14-C15 -169°,2.48